Computed conformers of N[C@H](C=O)/C=C/C1CCC1 (gas phase, atoms numbered as in the SMILES, hydrogens last, ±0.4 kJ/mol)

| conformer | shape | relative energy (kJ/mol) |
| --- | --- | --- |
| 1 | H11-N1-C2-C3 -32°; N1-C2-C3-O4 12°; N1-C2-C5-C6 -133°; C5-C6-C7-C8 -129° | 0.00 |
| 2 | H11-N1-C2-C3 58°; N1-C2-C3-O4 0°; N1-C2-C5-C6 -5°; C5-C6-C7-C8 -127° | 1.54 |
| 3 | H11-N1-C2-C3 169°; N1-C2-C3-O4 139°; N1-C2-C5-C6 15°; C5-C6-C7-C8 -131° | 6.90 |
| 4 | H11-N1-C2-C3 -171°; N1-C2-C3-O4 -132°; N1-C2-C5-C6 -113°; C5-C6-C7-C8 -131° | 6.95 |